Calculated conformers of C[C@@H]1CCC[C@@H](NN)C1 (gas phase, atoms numbered as in the SMILES, hydrogens last, machine-learned potential, ±0.4 kJ/mol):

conformer: shape | relative energy (kJ/mol)
1: C5-C6-N7-N8 -167°; C6-N7-N8-H22 87°; C1 on C2 axial; N7 on C6 equatorial | 0.00
2: C5-C6-N7-N8 -60°; C6-N7-N8-H22 89°; C1 on C2 axial; N7 on C6 equatorial | 0.21
3: C5-C6-N7-N8 -174°; C6-N7-N8-H22 -31°; C1 on C2 axial; N7 on C6 equatorial | 0.36
4: C5-C6-N7-N8 69°; C6-N7-N8-H22 91°; C1 on C2 axial; N7 on C6 equatorial | 3.34
5: C5-C6-N7-N8 59°; C6-N7-N8-H22 -31°; C1 on C2 axial; N7 on C6 equatorial | 3.45